# Calculated bonds broken and formed (gas phase, 298.15 K, bond dissociation enthalpies in kcal/mol, from a machine-learned potential, ±0.5 kcal/mol)

Fc1ncc(Br)cn1 + CCl (chloromethane) → CBr (bromomethane) + Fc1ncc(Cl)cn1
Broken: Br-C in Fc1ncc(Br)cn1 82.6, C-Cl in CCl (chloromethane) 83.6
Formed: Br-C in CBr (bromomethane) 70.2, C-Cl in Fc1ncc(Cl)cn1 97.2
ΔH = 166.2 - 167.4 = -1.2 kcal/mol

CCN1CC(C2CC2)CC1=O + CCl (chloromethane) → CC1CC1 (methylcyclopropane) + CCN1CC(Cl)CC1=O
Broken: C-C in CCN1CC(C2CC2)CC1=O 97.1, C-Cl in CCl (chloromethane) 83.6
Formed: C-C in CC1CC1 (methylcyclopropane) 98.5, C-Cl in CCN1CC(Cl)CC1=O 82.2
ΔH = 180.7 - 180.7 = 0.0 kcal/mol